Calculated reaction enthalpies from bond strengths (isolated molecules, 298.15 K, bond dissociation enthalpies in kJ/mol, machine-learned potential, ±2 kJ/mol)

CCC1CNCN1 + Br -> CBr + CC1CNCN1; broken C-C in CCC1CNCN1 378, Br-H in Br 365; formed C-Br in CBr 294, C-H in CC1CNCN1 427; ΔH 743 - 721 = 22 kJ/mol

CC(=O)Cc1cccc(CCl)c1 + S -> CS + O=CCc1cccc(CCl)c1; broken C-C in CC(=O)Cc1cccc(CCl)c1 355, S-H in S 380; formed C-S in CS 311, C-H in O=CCc1cccc(CCl)c1 373; ΔH 735 - 684 = 51 kJ/mol